Reaction thermochemistry, calculated (isolated molecules, 298.15 K, machine-learned potential, ±0.7 kcal/mol)

reaction	heat of reaction (kcal/mol)	Gibbs energy of reaction (kcal/mol)	log10 K
N#CC=CCCl + O → N#CCC(O)CCl	-12.3	-0.9	0.6
N#CC=Cc1ccc(C#N)cc1 + ClCl → N#CC=Cc1ccc(C#N)cc1Cl + Cl	-26.9	-25.8	18.9
N#CC=Cc1ccc([N+](=O)[O-])cc1 + Cl → N#CC(Cl)Cc1ccc([N+](=O)[O-])cc1	-6.6	4.5	-3.3
C#CC=CC(=O)CC(C)C + Cl → C#CC(Cl)CC(=O)CC(C)C	-8.8	2.1	-1.5
C#CC=CC(=O)CCC(C)=O + C#N → C#CC=CC(=O)CCC(C)(O)C#N	-11.3	1.1	-0.8
C#CC=CC(=O)Cc1ccc(Cl)cc1 + BrBr → C#CC(Br)C(Br)C(=O)Cc1ccc(Cl)cc1	-19.7	-7.6	5.6